# Reaction energies, calculated (gas phase, 298.15 K, from a machine-learned potential, ±2 kJ/mol)

reaction	type	heat of reaction (kJ/mol)	Gibbs energy of reaction (kJ/mol)
COC(O)CB(O)O + ClCl -> COC(O)(Cl)CB(O)O + Cl	chlorination of a saturated carbon	-141.5	-139.3
COC(O)CB(O)O + C -> CCB(O)O + COCO	exchange of groups with methane	51.0	38.6